Calculated electron affinities of radicals (gas phase, 298.15 K, machine-learned potential, ±2 kJ/mol):

radical: anion | electron affinity (kJ/mol)
CN(CBr)C(=O)CC[NH]: CN(CBr)C(=O)CC[NH-] | 149
CN(CBr)C(=O)CC[O]: CN(CBr)C(=O)CC[O-] | 263
CN(CBr)C(=O)C[O]: CN(CBr)C(=O)C[O-] | 268
CN(CBr)C(=O)[CH]C=O: CN(CBr)C(=O)[CH-]C=O | 299